Electron affinities of radicals, computed (gas phase, 298.15 K, machine-learned potential, ±2 kJ/mol):

radical: anion; electron affinity (kJ/mol)
- [CH2]S(=O)(=O)C1NCCS1: [CH2-]S(=O)(=O)C1NCCS1; 241
- CS(=O)(=O)[C]1NCCS1: CS(=O)(=O)[C-]1NCCS1; 157
- CS(=O)(=O)C1[N]CCS1: CS(=O)(=O)C1[N-]CCS1; 223
- [CH2]S(=O)(=O)C1OCOC2CCCCC21: [CH2-]S(=O)(=O)C1OCOC2CCCCC21; 235
- CS(=O)(=O)[C]1OCOC2CCCCC12: CS(=O)(=O)[C-]1OCOC2CCCCC12; 172
- [CH2]S(=O)(=O)CC(O)(CO)Cc1nnco1: [CH2-]S(=O)(=O)CC(O)(CO)Cc1nnco1; 287
- CS(=O)(=O)[CH]C(O)(CO)Cc1nnco1: CS(=O)(=O)[CH-]C(O)(CO)Cc1nnco1; 255
- CS(=O)(=O)CC([O])(CO)Cc1nnco1: CS(=O)(=O)CC([O-])(CO)Cc1nnco1; 334
- [CH2]S(=O)(=O)CCC(=O)c1ccccc1: [CH2-]S(=O)(=O)CCC(=O)c1ccccc1; 230
- CS(=O)(=O)[CH]CC(=O)c1ccccc1: CS(=O)(=O)[CH-]CC(=O)c1ccccc1; 235
- CS(=O)(=O)C[CH]C(=O)c1ccccc1: CS(=O)(=O)C[CH-]C(=O)c1ccccc1; 271
- [CH2]S(=O)(=O)CCc1ccn[nH]1: [CH2-]S(=O)(=O)CCc1ccn[nH]1; 262
- CS(=O)(=O)[CH]Cc1ccn[nH]1: CS(=O)(=O)[CH-]Cc1ccn[nH]1; 238
- CS(=O)(=O)CCC1=CC=N[N]1: CS(=O)(=O)CCc1ccn[n-]1; 340
- [CH2]S(=O)(=O)CCc1nc(Br)no1: [CH2-]S(=O)(=O)CCc1nc(Br)no1; 258
- CS(=O)(=O)[CH]Cc1nc(Br)no1: CS(=O)(=O)[CH-]Cc1nc(Br)no1; 246
- [CH2]S(=O)(=O)CN(B(O)O)c1cccc(CCCc2nc[nH]n2)c1: [CH2-]S(=O)(=O)CN(B(O)O)c1cccc(CCCc2nc[nH]n2)c1; 290
- CS(=O)(=O)[CH]N(B(O)O)c1cccc(CCCc2nc[nH]n2)c1: CS(=O)(=O)[CH-]N(B(O)O)c1cccc(CCCc2nc[nH]n2)c1; 250
- CS(=O)(=O)CN(B([O])O)c1cccc(CCCc2nc[nH]n2)c1: CS(=O)(=O)CN(B([O-])O)c1cccc(CCCc2nc[nH]n2)c1; 383
- CS(=O)(=O)CN(B(O)O)c1cccc(CCCC2=N[N]C=N2)c1: CS(=O)(=O)CN(B(O)O)c1cccc(CCCc2nc[n-]n2)c1; 370
- [CH2]S(=O)(=O)CN(c1ccc(C=O)cc1)c1nccs1: [CH2-]S(=O)(=O)CN(c1ccc(C=O)cc1)c1nccs1; 261
- CS(=O)(=O)[CH]N(c1ccc(C=O)cc1)c1nccs1: CS(=O)(=O)[CH-]N(c1ccc(C=O)cc1)c1nccs1; 265